# Calculated tautomeric equilibria (isolated molecules, 298.15 K, ±0.3 to 0.7 kcal/mol)

tautomer A: tautomer B | ΔH (A to B) (kcal/mol) | ΔG (A to B) (kcal/mol) | B at equilibrium (%)
NC(=O)CC(F)Cc1ccccc1: N=C(O)CC(F)Cc1ccccc1 | 13.8 | 13.4 | <1
NC(=O)CC(F)Cc1ccccc1: NC(O)=CC(F)Cc1ccccc1 | 22.7 | 22.7 | <1
NC(=O)CC(F)OC(F)(F)F: N=C(O)CC(F)OC(F)(F)F | 12.1 | 12.5 | <1
NC(=O)CC(F)OC(F)(F)F: NC(O)=CC(F)OC(F)(F)F | 21.4 | 21.8 | <1
Nc1ccc(C(F)CC(=O)O)cc1: Nc1ccc(C(F)C=C(O)O)cc1 | 23.2 | 23.4 | <1
O=C(O)C(F)Cc1ccc(F)cc1: OC(O)=C(F)Cc1ccc(F)cc1 | 25.5 | 24.8 | <1
O=C(O)CC(F)Br: OC(O)=CC(F)Br | 22.0 | 22.2 | <1
O=C(O)CC(F)COc1ccccc1: OC(O)=CC(F)COc1ccccc1 | 22.9 | 23.3 | <1
O=C(O)CC(F)Cl: OC(O)=CC(F)Cl | 22.7 | 22.9 | <1
O=C(O)CC(F)S: OC(O)=CC(F)S | 21.9 | 22.2 | <1
O=C(O)CCC(F)c1ccc(C(F)(F)F)cc1: OC(O)=CCC(F)c1ccc(C(F)(F)F)cc1 | 24.5 | 24.9 | <1
O=CC(F)CC(F)(F)F: OC=C(F)CC(F)(F)F | 5.8 | 6.0 | <1
C#CC(C)N=O: C#CC(C)=NO | -18.8 | -18.3 | >99
C#CC(CC=C)N=O: C#CC(CC=C)=NO | -18.3 | -17.9 | >99